Calculated positions (Å), a relaxed molecule. Atoms in the order of the SMILES, hydrogens last

C=C(C)[C@H]1COC(=O)[C@@H]1OC(F)(F)F:

atom x y z
C1 -2.212 1.466 0.366
C2 -1.449 0.375 0.267
C3 -1.941 -0.878 -0.400
C4 -0.057 0.382 0.828
C5 0.142 -0.517 2.053
O6 1.555 -0.784 2.121
C7 2.137 -0.544 0.924
O8 3.306 -0.642 0.723
C9 1.047 -0.147 -0.069
O10 1.514 0.841 -0.974
C11 1.668 0.439 -2.246
F12 0.502 0.059 -2.794
F13 2.496 -0.597 -2.365
F14 2.142 1.451 -2.941
H15 -1.837 2.372 0.825
H16 -3.222 1.480 -0.016
H17 -1.797 -1.759 0.227
H18 -1.412 -1.055 -1.337
H19 -3.002 -0.796 -0.627
H20 0.219 1.402 1.104
H21 -0.386 -1.466 1.956
H22 -0.150 -0.035 2.980
H23 0.732 -1.046 -0.602